Electron affinities of radicals (calculated, gas phase, 298.15 K, machine-learned potential, ±0.4 kcal/mol)

radical              anion                 electron affinity (kcal/mol)
CC#CCC([NH])P(C)C    CC#CCC([NH-])P(C)C    30.0
O=C[C]1CC(=O)N1      O=C[C-]1CC(=O)N1      40.2
[CH2]C(=O)ON=C       C=NOC([CH2-])=O       45.3
[NH]c1cn(C(=O)O)nn1  [NH-]c1cn(C(=O)O)nn1  49.7
C#CCCC(C)[O]         C#CCCC(C)[O-]         50.1
CC([O])CCN           CC([O-])CCN           51.0
CC(C)(C)CC(F)C[O]    CC(C)(C)CC(F)C[O-]    51.1
O=CC1[CH]C(=O)N1     O=CC1[CH-]C(=O)N1     55.3
O=CC1CC(=O)[N]1      O=CC1CC(=O)[N-]1      75.6
[C]#CCCC(C)O         [C-]#CCCC(C)O         76.0